Geometry, computed (isolated molecules, Å, at the energy minimum):

27
C10H15NO
H -0.4074 0.5254 1.0759
O 1.3358 -0.3117 0.3418
C -0.3333 2.0288 -1.8469
C -0.6283 -0.3548 -1.8160
H 0.1236 -2.5050 1.2989
H 1.4797 -1.7559 3.9448
C 1.6799 -1.1626 3.0537
C -2.2662 1.0465 -2.8951
H -3.1919 1.1536 -3.4425
H 1.7743 1.5796 -0.3745
C -1.5222 2.1698 -2.5575
C 0.1254 0.7689 -1.4763
H 2.2492 -0.2819 3.3476
H -1.8694 3.1544 -2.8375
N 0.4180 -0.7457 2.4652
H 1.1077 1.0899 1.8320
H 0.2388 2.9066 -1.5736
C -0.3821 -1.8854 2.0487
C -1.8175 -0.2173 -2.5195
C 1.4270 0.6018 -0.7302
H -1.3231 -1.5323 1.6296
H 2.1901 0.1992 -1.3961
H -0.6027 -2.5035 2.9176
C 0.5786 0.2170 1.4344
H -0.2796 -1.3333 -1.5138
H 2.2907 -1.7579 2.3661
H -2.3951 -1.0941 -2.7771
SMILES: CN(C)COCc1ccccc1